Bonds broken and formed, calculated (isolated molecules, 298.15 K, bond dissociation enthalpies in kcal/mol, ±0.4 kcal/mol)

C=CCC=O + hydrogen chloride (Cl) → vinyl chloride (C=CCl) + acetaldehyde (CC=O)
Broken: C-C in C=CCC=O 92.8, Cl-H in hydrogen chloride (Cl) 103.0
Formed: C-Cl in vinyl chloride (C=CCl) 94.6, C-H in acetaldehyde (CC=O) 95.3
ΔH = 195.8 - 189.9 = 5.9 kcal/mol

C=CCCC(C)=O + water (O) → allyl alcohol (C=CCO) + acetone (CC(C)=O)
Broken: C-C in C=CCCC(C)=O 69.6, O-H in water (O) 118.6
Formed: C-O in allyl alcohol (C=CCO) 79.2, C-H in acetone (CC(C)=O) 96.4
ΔH = 188.2 - 175.6 = 12.6 kcal/mol